Isomers of C11H20Si, computed (gas phase, 298.15 K, ±0.2 kcal/mol)

isomer,enthalpy above the lowest of these (kcal/mol)
C[Si](C)(C)[C@@H]1C[C@H]1/C=C/C1CC1,0.0
C[Si](C)(C)[C@@H]1C[C@@H]1/C=C/C1CC1,0.4
C[Si](C)(C)[C@@H]1C[C@H]1/C=C\C1CC1,0.6
C[Si](C)(C)[C@@H]1C[C@@H]1/C=C\C1CC1,0.9